Vibrations (computed, gas phase, harmonic):

C#C/C=C/S(C)(=O)=O, C5H6O2S

Vibrational wavenumbers, cm⁻¹: 79, 118, 128, 207, 243, 273, 310, 367, 430, 474, 519, 545, 658, 660, 765, 811, 847, 973, 983, 984, 1021, 1176, 1226, 1312, 1354, 1382, 1461, 1462, 1648, 2165, 3061, 3166, 3176, 3178, 3206, 3460
Zero-point energy: 62.7 kcal/mol
Entropy at 298.15 K (vibrations below 60 cm^-1 counted as 60): 385.0 J/(mol K)
Rotational constants (GHz): 4.419, 0.873, 0.868

C#C/C=C\[SiH3], C4H6Si

Vibrational wavenumbers, cm⁻¹: 69, 103, 230, 280, 409, 563, 634, 642, 659, 668, 751, 778, 942, 957, 963, 964, 997, 1195, 1385, 1600, 2153, 2257, 2259, 2260, 3149, 3168, 3461
Zero-point energy: 47.9 kcal/mol
Entropy at 298.15 K (vibrations below 60 cm^-1 counted as 60): 337.7 J/(mol K)
Rotational constants (GHz): 7.400, 2.597, 1.966

C#C/C=C/[Si](C)(C)C, C7H12Si

Vibrational wavenumbers, cm⁻¹: 62, 95, 96, 153, 170, 177, 187, 188, 195, 225, 253, 327, 418, 470, 628, 631, 648, 678, 701, 704, 740, 756, 792, 827, 864, 866, 890, 994, 1006, 1235, 1288, 1288, 1296, 1334, 1458, 1460, 1462, 1470, 1471, 1479, 1619, 2152, 3027, 3027, 3028, 3109, 3109, 3111, 3113, 3114, 3115, 3119, 3150, 3460
Zero-point energy: 101.8 kcal/mol
Entropy at 298.15 K (vibrations below 60 cm^-1 counted as 60): 443.6 J/(mol K)
Rotational constants (GHz): 3.058, 0.768, 0.759

C#C/C=C/c1ccc(F)cc1, C10H7F

Vibrational wavenumbers, cm⁻¹: 24, 75, 96, 181, 218, 337, 341, 408, 415, 446, 484, 532, 564, 614, 646, 657, 722, 799, 824, 830, 867, 872, 954, 975, 982, 1027, 1033, 1116, 1180, 1228, 1273, 1293, 1322, 1332, 1348, 1446, 1552, 1634, 1656, 1671, 2155, 3165, 3176, 3186, 3197, 3217, 3219, 3463
Zero-point energy: 84.0 kcal/mol
Entropy at 298.15 K (vibrations below 60 cm^-1 counted as 60): 407.8 J/(mol K)
Rotational constants (GHz): 5.055, 0.441, 0.406